Conformers of CC(=O)N[C@H]1C[C@H]1/C=C\F (calculated, gas phase, atoms numbered as in the SMILES, hydrogens last, ±0.4 kJ/mol):

| conformer | shape | energy above the lowest (kJ/mol) |
| --- | --- | --- |
| 1 | C1-C2-N4-C5 175°; C2-N4-C5-C6 77°; C6-C7-C8-C9 -154° | 0.0 |
| 2 | C1-C2-N4-C5 173°; C2-N4-C5-C6 71°; C6-C7-C8-C9 -153° | 0.1 |
| 3 | C1-C2-N4-C5 175°; C2-N4-C5-C6 -150°; C6-C7-C8-C9 13° | 0.5 |
| 4 | C1-C2-N4-C5 -177°; C2-N4-C5-C6 -146°; C6-C7-C8-C9 -37° | 1.4 |
| 5 | C1-C2-N4-C5 173°; C2-N4-C5-C6 71°; C6-C7-C8-C9 126° | 3.7 |